## Computed geometry (gas phase, Å, at the energy minimum)

30
C11H15ClN2O
C 2.4802 1.5558 0.3146
H -2.1337 -2.4825 -0.4954
C -1.3208 -1.7529 -0.5253
H -3.8049 1.2710 -0.9864
H 0.4545 2.2459 0.2826
C 1.4968 -0.6289 1.7206
H -1.0799 -0.6936 2.0624
C -0.8623 0.2634 1.5920
C -2.9545 1.9448 -0.9160
N 0.6484 -1.1069 -1.9623
H 3.5369 -1.3273 1.7524
H -3.2829 2.9729 -0.8080
C 1.1266 1.4625 0.6086
C -1.6841 0.4120 0.3323
C 3.3361 0.5427 0.7301
H -1.1365 -1.9029 -2.6509
H 0.3226 -0.1485 -1.9762
C 0.6174 0.3686 1.3099
H 1.1190 -1.4856 2.2639
N -1.9083 -0.4297 -0.5844
H -0.6934 -1.9140 0.3572
H -2.3435 1.8247 -1.8081
H -0.1196 -3.0269 -1.7616
C -0.4869 -1.9999 -1.7809
O -2.1905 1.6648 0.2557
Cl 5.0240 0.6481 0.3644
C 2.8568 -0.5506 1.4362
H -1.1713 1.0498 2.2791
H 2.8725 2.4001 -0.2325
H 1.2812 -1.1769 -1.1739

Structure: CO/C(Cc1ccc(Cl)cc1)=N/CCN

33
C12H17ClN2O
O 1.5498 1.1092 -2.0625
C -0.5150 -3.4357 0.5456
H 0.9330 -0.0116 1.5867
H 0.0425 2.5354 -2.0841
H 1.6676 3.1624 -1.7904
C -1.4762 -3.3825 -0.4523
C -0.2686 -1.6330 -1.5579
N -0.5548 1.3483 1.9751
H 1.2360 2.5587 -3.4177
C 0.7676 1.0616 1.4701
C 1.4252 0.7242 -0.7708
H -2.5449 0.7963 1.7184
H -2.1196 -2.4639 -2.2776
C 1.8808 -0.7092 -0.6146
H 1.4859 1.5943 2.0953
H -0.1769 -0.9299 -2.3756
C 0.7097 -1.6620 -0.5634
N 0.9554 1.5154 0.0956
C 0.5735 -2.5718 0.4813
C -0.8320 2.7741 2.0147
H 2.4792 -0.8119 0.2885
H -1.7862 2.9360 2.5142
H 2.5197 -0.9443 -1.4647
C -1.3612 -2.4877 -1.5091
H -0.6212 -4.1358 1.3608
C -1.5829 0.6378 1.2337
H -1.3666 -0.4306 1.2349
Cl -2.8404 -4.4463 -0.3823
H -0.8756 3.2263 1.0167
C 1.0919 2.4291 -2.3505
H -1.6614 0.9733 0.1905
H -0.0544 3.2782 2.5872
H 1.3201 -2.6043 1.2643

Structure: CO/C(Cc1ccc(Cl)cc1)=N/CN(C)C

29
C11H11ClF3NO2
C 2.5334 1.7600 -0.0937
C 1.2204 1.6261 0.3365
H -1.6228 2.0184 0.1778
C -0.2576 -1.7379 0.4277
C -1.2922 0.2140 1.2165
O -1.0423 -1.7224 -0.7956
H -0.1837 -2.7700 0.7598
H 2.1383 0.7649 -3.3119
C 0.5632 0.8775 -1.8453
H -1.8091 0.5733 -0.8148
C 0.2215 1.1821 -0.5310
Cl 4.4832 1.6097 -1.9550
H -0.1979 0.5201 -2.5260
F -0.8986 -3.8877 -1.2905
F 0.6094 -2.5565 -2.0343
H -1.0312 -0.0388 3.8414
C -0.6864 -2.6332 -1.7039
C -2.0057 0.2492 3.4552
H 0.7344 -1.3446 0.1993
N -0.9055 -0.9758 1.4417
H -2.4869 0.9650 4.1119
H -2.6142 -0.6439 3.3381
C 1.8734 1.0082 -2.2938
H 3.3071 2.1014 0.5778
F -1.4040 -2.4336 -2.7986
O -1.8662 0.9223 2.2024
C -1.2001 1.0396 -0.0440
C 2.8481 1.4473 -1.4106
H 0.9719 1.8652 1.3630

Structure: CO/C(Cc1ccc(Cl)cc1)=N/COC(F)(F)F

32
C14H14ClNO2
C -1.5356 2.3488 1.1408
C -1.9924 -1.1005 -0.1571
Cl 2.1852 4.1415 -0.4879
C -1.2334 0.9541 1.2800
H 1.5213 -2.2700 -1.4988
C 0.6189 -3.3221 2.0141
H 1.4756 -3.8605 2.4049
H -1.1795 3.1613 1.7487
C 2.1214 0.1610 -0.2406
H -0.6000 0.4838 2.0100
H 0.2625 2.9295 -2.1870
C 0.7827 2.1497 -1.6511
C 0.4482 0.8126 -1.8312
C 0.6736 -1.6349 -1.2487
H 3.2482 1.7690 0.6445
C 1.7847 2.4764 -0.7505
H 0.3561 -2.4878 2.6603
H -1.8653 -1.1340 -1.2446
H -2.8461 3.2767 -0.4120
N -1.0439 -1.9242 0.5651
H -0.3515 0.5572 -2.5144
O -2.5955 1.2210 -0.4677
C 2.4663 1.4920 -0.0471
C -2.3600 2.4508 0.0726
H -2.9938 -1.4783 0.0544
H -0.2440 -3.9777 1.9253
O 1.0219 -2.8508 0.7284
C -1.8979 0.3226 0.2819
H 2.6360 -0.6113 0.3164
H -0.0663 -1.7333 -2.0411
C 1.1029 -0.1922 -1.1250
C 0.0994 -2.1306 0.0576

Structure: CO/C(Cc1ccc(Cl)cc1)=N/Cc1ccco1

29
C10H13BFNO3
C -0.0175 -0.0688 2.6333
H 1.0106 0.3472 -1.2732
C -0.6592 -1.2478 0.1680
C 1.4700 -2.5961 0.3253
C -1.8780 2.2936 -0.0987
H -0.9536 -1.8882 1.0000
H -0.9360 2.8442 -0.0080
H -2.7739 1.2471 -2.1474
C 0.8081 -1.4603 -0.1368
O -3.1517 4.2123 -1.1899
F 4.7738 -2.0809 -1.0244
H 3.4155 -0.0312 -1.8041
H -3.6851 4.4556 -1.9491
C 2.8560 -0.7395 -1.2117
H -0.7495 -0.7898 2.9958
C 2.8104 -2.8180 0.0283
H 3.3337 -3.6942 0.3807
H 0.2454 0.6071 3.4397
C -0.9934 0.1891 0.4548
B -2.7691 2.9064 -1.2483
O -3.1465 2.1268 -2.2946
O -0.5733 0.7551 1.6130
H -1.2641 -1.5288 -0.6919
N -1.6142 0.8826 -0.4070
H -2.3604 2.3994 0.8773
H 0.8747 -0.5861 2.2859
C 1.5149 -0.5375 -0.9072
C 3.4776 -1.8797 -0.7365
H 0.9346 -3.3195 0.9267

Structure: CO/C(Cc1ccc(F)cc1)=N\CB(O)O